# Reaction enthalpies from bond strengths (computed, isolated molecules, 298.15 K, bond dissociation enthalpies in kJ/mol, from a machine-learned potential, ±2 kJ/mol)

COCOC(=O)C(O)NC(C)=O + hydrogen, [H][H] -> acetaldehyde, CC=O + COCOC(=O)C(N)O; broken C-N in COCOC(=O)C(O)NC(C)=O 404.8, H-H in hydrogen, [H][H] 435.4; formed C-H in acetaldehyde, CC=O 372.9, N-H in COCOC(=O)C(N)O 429.2; ΔH 840.2 - 802.1 = 38.1 kJ/mol

CC(CC=O)c1ccc(N)cc1 + chlorine, ClCl -> hydrogen chloride, Cl + CC(c1ccc(N)cc1)C(Cl)C=O; broken H-C in CC(CC=O)c1ccc(N)cc1 378.0, Cl-Cl in chlorine, ClCl 242.0; formed H-Cl in hydrogen chloride, Cl 431.1, C-Cl in CC(c1ccc(N)cc1)C(Cl)C=O 308.8; ΔH 620.0 - 739.9 = -119.9 kJ/mol

CCCNC(=O)c1cccc(CC)c1 + hydrogen peroxide, OO -> water, O + CCc1cccc(C(=O)NCCCO)c1; broken H-C in CCCNC(=O)c1cccc(CC)c1 425.2, O-O in hydrogen peroxide, OO 209.5; formed H-O in water, O 496.4, C-O in CCc1cccc(C(=O)NCCCO)c1 398.7; ΔH 634.7 - 895.1 = -260.4 kJ/mol